Distorted molecules: calculated positions (Å), displacements from the relaxed shape (Å), forces (eV/Å, ±0.009) and work on the way back, half of force times distance (eV); atoms in the order of the SMILES, hydrogens last

# FC(F)CC(=S)OCCc1ccccc1

atom x y z dx dy dz Fx Fy Fz work
F1 2.606 0.005 1.036 -0.140 -0.111 -0.182 1.597 -1.565 1.798 0.189
C2 3.192 -1.354 1.569 0.138 -0.180 0.041 -3.389 2.570 -8.908 0.648
F3 4.349 -1.439 1.029 0.029 -0.045 -0.065 2.392 -0.025 0.255 -0.027
C4 2.217 -2.171 0.832 0.106 -0.064 0.025 -3.567 1.630 -0.014 0.241
C5 0.736 -1.993 1.488 0.046 -0.063 0.209 4.232 1.605 -10.948 1.097
S6 0.207 -2.091 2.858 -0.040 -0.021 0.014 -2.394 -0.509 6.072 -0.096
O7 0.014 -1.595 0.112 0.112 0.064 -0.138 -1.746 -1.184 4.972 0.479
C8 -1.389 -1.372 0.502 0.109 0.033 0.017 -2.643 -1.518 -3.006 0.195
C9 -1.706 0.115 0.641 0.022 0.053 -0.167 0.361 -7.512 10.219 1.048
C10 -1.457 0.937 -0.287 -0.131 -0.034 0.034 9.494 8.080 -7.816 0.892
C11 -2.180 1.352 -1.289 0.052 0.066 0.045 -2.650 1.010 -3.029 0.104
C12 -1.721 2.166 -2.379 0.133 0.072 0.021 -4.587 -0.995 -0.427 0.345
C13 -0.556 2.780 -2.484 0.003 0.184 -0.016 -2.614 -4.083 4.968 0.419
C14 0.309 2.344 -1.553 -0.042 0.055 -0.090 1.826 -0.852 4.027 0.243
C15 0.039 1.508 -0.486 0.070 0.025 -0.090 -3.792 -1.554 1.191 0.206
H16 3.063 -1.330 2.514 0.035 -0.053 -0.096 0.143 0.444 6.704 0.331
H17 2.316 -3.170 0.871 -0.113 -0.042 -0.140 1.096 -3.745 0.570 0.023
H18 2.156 -1.950 -0.265 -0.024 -0.039 -0.004 0.192 0.376 1.271 0.012
H19 -1.933 -2.068 1.278 -0.093 -0.020 -0.015 2.069 1.503 -0.565 0.107
H20 -2.096 -1.699 -0.358 -0.120 -0.019 0.094 1.728 0.317 0.447 0.086
H21 -1.292 0.341 1.640 -0.109 0.029 -0.077 0.931 0.556 -0.350 0.029
H22 -2.647 0.185 0.984 0.145 0.005 -0.040 -4.155 -0.265 0.544 0.313
H23 -3.220 1.031 -1.355 0.024 0.126 -0.072 0.012 0.028 -0.064 -0.004
H24 -2.478 2.260 -3.166 0.092 -0.076 0.007 0.285 0.209 0.190 -0.006
H25 -0.290 3.147 -3.295 -0.026 -0.079 -0.001 2.392 4.089 -6.895 0.189
H26 1.197 2.850 -1.484 -0.162 0.173 0.022 2.596 0.686 -0.083 0.152
H27 0.667 1.180 0.369 -0.015 -0.069 -0.015 0.192 0.704 -1.123 0.017

Sum of the work: 7.233 eV. Energy above the relaxed shape: 7.410 eV

# CC(=O)Nc1ccc(Br)[nH]1

atom x y z dx dy dz Fx Fy Fz work
C1 -2.287 1.520 -1.669 -0.157 -0.016 0.018 0.163 2.446 3.225 0.003
C2 -0.862 1.326 -0.985 0.021 0.120 -0.075 -3.146 -4.889 4.033 0.478
O3 0.108 1.890 -0.622 0.075 -0.116 0.162 1.591 4.751 -1.884 0.368
N4 -0.923 0.068 -0.377 -0.082 0.115 0.001 -1.749 -5.560 1.251 0.247
C5 0.127 -0.655 0.469 -0.095 -0.072 0.116 -0.556 5.275 -4.620 0.431
C6 0.429 -1.892 0.846 0.077 -0.059 -0.063 -4.565 -3.921 1.232 0.099
C7 1.568 -1.918 1.549 -0.056 -0.055 -0.002 5.258 3.922 1.279 0.256
C8 2.376 -0.702 1.586 0.180 -0.064 0.235 -16.497 -4.189 -6.124 2.070
Br9 3.874 -0.298 1.895 0.033 -0.328 -0.009 10.142 3.002 2.021 0.334
N10 1.243 0.046 0.499 -0.099 -0.098 -0.121 5.254 -1.096 4.179 0.459
H11 -3.104 0.718 -1.434 -0.174 -0.097 0.102 2.003 1.686 -0.546 0.284
H12 -1.818 1.519 -2.571 0.060 -0.053 0.173 -0.365 -0.106 -3.810 0.338
H13 -2.598 2.627 -1.426 -0.129 0.103 -0.036 0.275 -2.306 -0.547 0.127
H14 -1.762 -0.578 -0.529 -0.132 0.072 -0.013 1.766 1.565 0.139 0.061
H15 -0.328 -2.664 1.042 0.045 -0.036 0.178 0.374 0.241 -0.567 0.046
H16 2.076 -2.630 2.060 0.015 0.053 -0.030 0.437 -3.014 1.320 0.096
H17 1.443 0.969 0.330 -0.020 -0.126 0.025 -0.384 2.194 -0.581 0.142

Sum of the work: 5.841 eV. Energy above the relaxed shape: 6.382 eV